Proton affinities of COC1=CC(CO)C1 (computed, gas phase, 298.15 K, ±1.9 kJ/mol)

ion formed,atom,proton affinity (kJ/mol)
COC1=CC(C[OH2+])C1,O,823.5
C[OH+]C1=CC(CO)C1,O,776.1